Enthalpies of homolysis of CSCC=CCCc1ccccc1, calculated (isolated molecules, 298.15 K, ±0.6 kcal/mol)

bond	radicals formed	enthalpy of homolysis (kcal/mol)
C-H	CSCC=CCCc1cc[c]cc1 + [H]	112.9
C-H	CSCC=CCCc1[c]cccc1 + [H]	112.5
C-H	CSCC=CCCc1c[c]ccc1 + [H]	112.5
C-H	CSC[C]=CCCc1ccccc1 + [H]	109.8
C-H	CSCC=[C]CCc1ccccc1 + [H]	108.7
C-C	[CH2]CC=CCSC + [c]1ccccc1	104.3
C-C	[CH]=CCSC + [CH2]Cc1ccccc1	103.2
C-C	[CH2]SC + [CH]=CCCc1ccccc1	95.9
C-H	[CH2]SCC=CCCc1ccccc1 + [H]	94.2
C-H	CSCC=CC[CH]c1ccccc1 + [H]	88.5
C-H	CSCC=C[CH]Cc1ccccc1 + [H]	87.1
C-H	CS[CH]C=CCCc1ccccc1 + [H]	83.9
C-S	[CH3] + [S]CC=CCCc1ccccc1	75.7
C-C	[CH2]C=CCSC + [CH2]c1ccccc1	64.1
C-S	C[S] + [CH2]C=CCCc1ccccc1	60.9